## Computed enthalpies of isomers (gas phase, 298.15 K, ±1 kJ/mol)

### C13H15FO

{"isomer": "OC[C@H]1C=CCC[C@H]1c1ccc(F)cc1", "enthalpy_above_the_lowest_of_these_kj_per_mol": 8}
{"isomer": "OC[C@H]1C=CCC[C@@H]1c1ccc(F)cc1", "enthalpy_above_the_lowest_of_these_kj_per_mol": 0}

### C3H5N3O

{"isomer": "NNc1ccno1", "enthalpy_above_the_lowest_of_these_kj_per_mol": 197}
{"isomer": "CCc1nnon1", "enthalpy_above_the_lowest_of_these_kj_per_mol": 191}
{"isomer": "NCc1cnon1", "enthalpy_above_the_lowest_of_these_kj_per_mol": 191}
{"isomer": "NCc1conn1", "enthalpy_above_the_lowest_of_these_kj_per_mol": 148}
{"isomer": "NNc1cnco1", "enthalpy_above_the_lowest_of_these_kj_per_mol": 112}
{"isomer": "OCc1c[nH]nn1", "enthalpy_above_the_lowest_of_these_kj_per_mol": 77}
{"isomer": "CNc1ncon1", "enthalpy_above_the_lowest_of_these_kj_per_mol": 77}
{"isomer": "CNc1ncno1", "enthalpy_above_the_lowest_of_these_kj_per_mol": 66}
{"isomer": "NCc1nnco1", "enthalpy_above_the_lowest_of_these_kj_per_mol": 51}
{"isomer": "Nc1[nH]ncc1O", "enthalpy_above_the_lowest_of_these_kj_per_mol": 41}
{"isomer": "OCn1cncn1", "enthalpy_above_the_lowest_of_these_kj_per_mol": 10}
{"isomer": "OCc1ncn[nH]1", "enthalpy_above_the_lowest_of_these_kj_per_mol": 0}

### C10H13NO4

{"isomer": "O=[N+]([O-])C[C@H](O)[C@H](O)Cc1ccccc1", "enthalpy_above_the_lowest_of_these_kj_per_mol": 1}
{"isomer": "O=[N+]([O-])C[C@H](O)[C@@H](O)Cc1ccccc1", "enthalpy_above_the_lowest_of_these_kj_per_mol": 0}